# Electron affinities of radicals, computed (gas phase, 298.15 K, machine-learned potential, ±0.6 kcal/mol)

radical: anion | electron affinity (kcal/mol)
COC(=O)[CH]C(=O)CC(O)Oc1ccccc1: COC(=O)[CH-]C(=O)CC(O)Oc1ccccc1 | 76.0
COC(=O)CC(=O)[CH]C(O)Oc1ccccc1: COC(=O)CC(=O)[CH-]C(O)Oc1ccccc1 | 68.9
[CH2]S(=O)(=O)C1CCCCC1Cl: [CH2-]S(=O)(=O)C1CCCCC1Cl | 58.8
[CH2]C(=O)OC1CCN(C=C)CC1: C=CN1CCC(OC([CH2-])=O)CC1 | 44.0
O=C([N]C1CCNCOC1)c1cnccn1: O=C([N-]C1CCNCOC1)c1cnccn1 | 75.2
O=C(NC1CC[N]COC1)c1cnccn1: O=C(NC1CC[N-]COC1)c1cnccn1 | 39.6
c1ccc(OCC2CC[N]SCC2)cc1: c1ccc(OCC2CC[N-]SCC2)cc1 | 27.8
[NH]c1ccc(C2CC2)[nH]1: [NH-]c1ccc(C2CC2)[nH]1 | 21.2
NC1=CC=C(C2CC2)[N]1: Nc1ccc(C2CC2)[n-]1 | 32.8